# Conformers, computed (isolated molecules, atoms numbered as in the SMILES, hydrogens last, ±0.1 kcal/mol)

## C[Si](C)(CC(N)=O)c1sc2c(c1[C@H](F)CCl)O[C@H]2N

conformer: shape | ΔE (kcal/mol)
- 1: C1-Si2-C4-C5 153°; Si2-C4-C5-N6 -111°; C4-C5-N6-H28 171°; C1-Si2-C8-S9 -31°; C11-C12-C13-F14 77° | 0.00
- 2: C1-Si2-C4-C5 62°; Si2-C4-C5-N6 102°; C4-C5-N6-H28 -163°; C1-Si2-C8-S9 133°; C11-C12-C13-F14 59° | 0.20
- 3: C1-Si2-C4-C5 -167°; Si2-C4-C5-N6 -95°; C4-C5-N6-H28 17°; C1-Si2-C8-S9 9°; C11-C12-C13-F14 -178° | 0.21
- 4: C1-Si2-C4-C5 27°; Si2-C4-C5-N6 -99°; C4-C5-N6-H28 13°; C1-Si2-C8-S9 -113°; C11-C12-C13-F14 178° | 0.49

## C[Si](C)(CC(N)=O)c1sc2c(c1[C@H](F)CCl)O[C@@H]2N

- 1: C1-Si2-C4-C5 -162°; Si2-C4-C5-N6 104°; C4-C5-N6-H28 -13°; C1-Si2-C8-S9 -129°; C11-C12-C13-F14 -152° | 0.00
- 2: C1-Si2-C4-C5 -93°; Si2-C4-C5-N6 -102°; C4-C5-N6-H28 170°; C1-Si2-C8-S9 -5°; C11-C12-C13-F14 -161° | 0.35
- 3: C1-Si2-C4-C5 -78°; Si2-C4-C5-N6 -120°; C4-C5-N6-H28 -175°; C1-Si2-C8-S9 137°; C11-C12-C13-F14 131° | 1.54
- 4: C1-Si2-C4-C5 57°; Si2-C4-C5-N6 93°; C4-C5-N6-H28 -22°; C1-Si2-C8-S9 144°; C11-C12-C13-F14 149° | 1.80
- 5: C1-Si2-C4-C5 -43°; Si2-C4-C5-N6 111°; C4-C5-N6-H28 16°; C1-Si2-C8-S9 4°; C11-C12-C13-F14 178° | 1.87

## O=C(O)CSC(=O)C[SiH3]

- 1: O1-C2-O3-H10 -1°; O1-C2-C4-S5 9°; C2-C4-S5-C6 67°; C4-S5-C6-O7 7°; S5-C6-C8-Si9 96° | 0.00
- 2: O1-C2-O3-H10 179°; O1-C2-C4-S5 -107°; C2-C4-S5-C6 -83°; C4-S5-C6-O7 7°; S5-C6-C8-Si9 103°; hydrogen bond O3-H···O7 1.81 Å | 0.01
- 3: O1-C2-O3-H10 178°; O1-C2-C4-S5 -106°; C2-C4-S5-C6 -81°; C4-S5-C6-O7 3°; S5-C6-C8-Si9 -100°; hydrogen bond O3-H···O7 1.83 Å | 0.15
- 4: O1-C2-O3-H10 -2°; O1-C2-C4-S5 159°; C2-C4-S5-C6 -60°; C4-S5-C6-O7 -3°; S5-C6-C8-Si9 -95° | 1.04

## C[C@H](c1ccc(F)cn1)[C@H]1CO[C@H]2[C@@H](C1)[C@H]2C(F)(F)F

- 1: C1-C2-C3-C4 114°; C1-C2-C10-C11 178°; C14-C16-C17-F18 26° | 0.00
- 2: C1-C2-C3-C4 124°; C1-C2-C10-C11 62°; C14-C16-C17-F18 28° | 0.74
- 3: C1-C2-C3-C4 153°; C1-C2-C10-C11 -55°; C14-C16-C17-F18 147° | 1.06
- 4: C1-C2-C3-C4 -18°; C1-C2-C10-C11 -56°; C14-C16-C17-F18 -95° | 1.67
- 5: C1-C2-C3-C4 116°; C1-C2-C10-C11 -179°; C14-C16-C17-F18 170° | 1.74

## C[C@H](c1ccc(F)cn1)[C@H]1CO[C@@H]2[C@H](C1)[C@H]2C(F)(F)F

- 1: C1-C2-C3-C4 118°; C1-C2-C10-C11 179°; C14-C16-C17-F18 37° | 0.00
- 2: C1-C2-C3-C4 122°; C1-C2-C10-C11 175°; C14-C16-C17-F18 157° | 0.03
- 3: C1-C2-C3-C4 111°; C1-C2-C10-C11 -177°; C14-C16-C17-F18 38° | 0.46
- 4: C1-C2-C3-C4 124°; C1-C2-C10-C11 62°; C14-C16-C17-F18 158° | 1.09
- 5: C1-C2-C3-C4 147°; C1-C2-C10-C11 -58°; C14-C16-C17-F18 -83° | 1.78

## C[C@H](c1ccc(F)cn1)[C@H]1CO[C@@H]2[C@@H](C1)[C@@H]2C(F)(F)F

- 1: C1-C2-C3-C4 112°; C1-C2-C10-C11 176°; C14-C16-C17-F18 84° | 0.00
- 2: C1-C2-C3-C4 -59°; C1-C2-C10-C11 177°; C14-C16-C17-F18 86° | 1.10
- 3: C1-C2-C3-C4 -17°; C1-C2-C10-C11 -61°; C14-C16-C17-F18 84° | 1.19
- 4: C1-C2-C3-C4 151°; C1-C2-C10-C11 -61°; C14-C16-C17-F18 84° | 1.35
- 5: C1-C2-C3-C4 124°; C1-C2-C10-C11 59°; C14-C16-C17-F18 -157° | 1.57